Distorted molecules, calculated positions (Å) and forces (meV/Å, ±9). Atoms in the order of the SMILES, hydrogens last

O=[N+]([O-])CCCN[N+](=O)[O-]

Energy above the relaxed shape: 1403 meV

| atom | x (Å) | y (Å) | z (Å) | Fx (meV/Å) | Fy (meV/Å) | Fz (meV/Å) |
| --- | --- | --- | --- | --- | --- | --- |
| O1 | 0.409 | -2.690 | 1.724 | 589 | 3939 | -162 |
| N2 | 0.405 | -1.397 | 1.595 | -1913 | -2640 | -603 |
| O3 | 1.258 | -0.588 | 1.921 | -32 | -1049 | 108 |
| C4 | -0.881 | -0.801 | 0.864 | 3112 | 1750 | 794 |
| C5 | -0.563 | -0.789 | -0.673 | -2405 | 2756 | 1848 |
| C6 | 0.695 | -0.089 | -1.083 | 770 | 1780 | 4354 |
| N7 | 0.827 | 1.246 | -0.387 | -223 | 418 | -583 |
| N8 | -0.165 | 2.256 | -0.714 | 4831 | -2901 | 5270 |
| O9 | -0.211 | 3.066 | 0.162 | -922 | 2347 | 847 |
| O10 | -0.747 | 2.129 | -1.685 | -3231 | -38 | -5194 |
| H11 | -1.694 | -1.448 | 1.110 | -432 | -192 | 177 |
| H12 | -0.879 | 0.250 | 1.385 | -587 | -1966 | -1342 |
| H13 | -0.480 | -1.754 | -0.967 | -156 | -3133 | -1038 |
| H14 | -1.521 | -0.332 | -1.086 | 1385 | -505 | 9 |
| H15 | 0.744 | 0.125 | -2.096 | 366 | -110 | -1884 |
| H16 | 1.587 | -0.591 | -0.619 | -713 | 60 | -1157 |
| H17 | 1.055 | 1.349 | 0.628 | -440 | -517 | -1444 |

Bond to hydrogen, length, relaxed length, force on H away from its neighbour:
C4–H11 1.068 1.084 486
C4–H12 1.173 1.086 -2358
C5–H13 1.012 1.089 3276
C5–H14 1.139 1.089 -1371
C6–H15 1.037 1.085 1836
C6–H16 1.124 1.089 -1070
N7–H17 1.045 1.012 -1549

C[S@](=O)[C@H]1C=CCC[C@H]1c1cccs1

Energy above the relaxed shape: 2100 meV

| atom | x (Å) | y (Å) | z (Å) | Fx (meV/Å) | Fy (meV/Å) | Fz (meV/Å) |
| --- | --- | --- | --- | --- | --- | --- |
| C1 | 2.697 | 1.615 | 1.184 | -2633 | -549 | 1028 |
| S2 | 1.392 | 1.193 | -0.035 | -1921 | 2202 | 832 |
| O3 | 0.321 | 2.283 | 0.183 | 1481 | -1397 | -589 |
| C4 | 0.704 | -0.339 | 0.758 | 1902 | -175 | -420 |
| C5 | 0.437 | -0.223 | 2.186 | 4363 | 394 | 822 |
| C6 | -0.737 | -0.199 | 2.684 | -3905 | 238 | 1938 |
| C7 | -2.010 | -0.284 | 1.916 | -1056 | -1770 | -719 |
| C8 | -1.730 | -0.124 | 0.406 | -1329 | 2656 | 1762 |
| C9 | -0.534 | -0.807 | 0.023 | 2842 | -4847 | -2312 |
| C10 | -0.252 | -0.870 | -1.540 | -3843 | 4043 | 3212 |
| C11 | -0.833 | 0.069 | -2.402 | 3808 | -4244 | -1831 |
| C12 | -0.315 | -0.220 | -3.709 | -117 | 635 | -1830 |
| C13 | 0.541 | -1.293 | -3.847 | -4064 | 3090 | 7562 |
| S14 | 0.712 | -1.946 | -2.219 | 2285 | -2362 | -2186 |
| H15 | 2.113 | 1.777 | 2.174 | 1298 | -96 | -1642 |
| H16 | 3.285 | 0.716 | 1.190 | 863 | -76 | 350 |
| H17 | 3.161 | 2.507 | 0.801 | 314 | 106 | 51 |
| H18 | 1.591 | -0.998 | 0.598 | -761 | -24 | -63 |
| H19 | 1.275 | -0.150 | 2.955 | -856 | -150 | -1474 |
| H20 | -0.824 | -0.099 | 3.756 | -124 | -88 | 158 |
| H21 | -2.493 | -1.331 | 2.034 | 835 | 1387 | 157 |
| H22 | -2.790 | 0.406 | 2.278 | 522 | -61 | -181 |
| H23 | -2.542 | -0.417 | -0.175 | -1536 | -944 | -877 |
| H24 | -1.664 | 0.948 | 0.203 | 416 | 36 | 34 |
| H25 | -0.617 | -1.980 | 0.310 | 12 | 2418 | -312 |
| H26 | -1.437 | 0.847 | -2.233 | -2082 | 2555 | 1083 |
| H27 | -0.534 | 0.370 | -4.626 | -66 | -335 | 912 |
| H28 | 1.008 | -1.660 | -4.583 | 3350 | -2642 | -5467 |

Bond to hydrogen, length, relaxed length, force on H away from its neighbour:
C1–H15 1.161 1.086 -2067
C1–H16 1.074 1.090 538
C1–H17 1.076 1.086 205
C4–H18 1.117 1.094 -581
C5–H19 1.140 1.082 -1634
C6–H20 1.080 1.083 159
C7–H21 1.159 1.095 -1585
C7–H22 1.103 1.091 -467
C8–H23 1.041 1.090 1954
C8–H24 1.093 1.089 54
C9–H25 1.210 1.096 -2418
C11–H26 0.999 1.079 3431
C12–H27 1.112 1.079 -917
C13–H28 0.946 1.077 6934